## Enthalpies of isomers, computed (isolated molecules, 298.15 K)

### C7H9NO3 (±0.2 kcal/mol)

isomer                 ΔH relative to the lowest isomer listed (kcal/mol)
C=C/C=N\C(=O)COC(C)=O  0.7
C=C/C=N/C(=O)COC(C)=O  0.0

### C12H13FO (±0.2 kcal/mol)

isomer                             ΔH relative to the lowest isomer listed (kcal/mol)
C[C@@H]1CC[C@H](c2ccc(F)cc2)C1=O   0.5
C[C@@H]1CC[C@@H](c2ccc(F)cc2)C1=O  0.0

### C10H11NO5S (±0.7 kcal/mol)

isomer                                           ΔH relative to the lowest isomer listed (kcal/mol)
C[S@@](=O)COC(=O)Cc1ccc([N+](=O)[O-])cc1         96.8
CC(=O)c1cccc(S(=O)(=O)NCC(=O)O)c1                13.9
CC(=O)Nc1cc(C(=O)O)cc(S(C)(=O)=O)c1              1.4
CS(=O)(=O)c1cccc(NC(=O)CC(=O)O)c1                3.1
COC(=O)c1cccc(S(=O)(=O)NCC=O)c1                  31.4
C[S@@](=O)[C@@H](O)C(=O)Cc1ccc([N+](=O)[O-])cc1  100.2
CC(=O)CNS(=O)(=O)c1cccc(C(=O)O)c1                12.5
CC(=O)Oc1cccc(S(=O)(=O)NCC=O)c1                  29.5
CC(=O)OCNS(=O)(=O)c1cccc(C=O)c1                  22.8
CS(=O)(=O)CC(=O)Nc1cccc(C(=O)O)c1                0.0
CS(=O)(=O)[C@@H](NC(=O)c1ccccc1)C(=O)O           5.3
CSCOC(=O)OCc1ccc([N+](=O)[O-])cc1                79.7

### C12H16N4 (±0.7 kcal/mol)

isomer                                        ΔH relative to the lowest isomer listed (kcal/mol)
CC(C)(C)c1cnc2ccncc2c1NN                      20.5
CNc1ncccc1[C@@H](C)Cn1ccnc1                   0.0
C=C[C@@H]1[C@@H](CN)CC[C@@H]2c3nncnc3[C@H]12  64.1

### C3H4F2O (±0.16 kcal/mol)

isomer       ΔH relative to the lowest isomer listed (kcal/mol)
O/C=C/C(F)F  0.0
O/C=C\C(F)F  0.1

### C12H13N3O (±0.3 kcal/mol)

isomer                         ΔH relative to the lowest isomer listed (kcal/mol)
CN(C)/C=N/C(=O)Cc1ccc(C#N)cc1  0.0
CN(C)/C=N\C(=O)Cc1ccc(C#N)cc1  5.0

### C7H10N2O2 (±0.2 kcal/mol)

isomer                ΔH relative to the lowest isomer listed (kcal/mol)
CN(/C=C\CC#N)CC(=O)O  3.9
CN(/C=C/CC#N)CC(=O)O  0.0

### C7H14O2 (±0.19 kcal/mol)

isomer                 ΔH relative to the lowest isomer listed (kcal/mol)
OCC[C@@H]1CCC[C@@H]1O  0.0
OCC[C@@H]1CCC[C@H]1O   0.3